# Calculated conformers (gas phase, atoms numbered as in the SMILES, hydrogens last, ±0.1 kcal/mol)

## CC(=O)COC(=O)[C@H](N)N(C)C

conformer: shape | relative energy (kcal/mol)
- 1: C1-C2-C4-O5 -26°; C2-C4-O5-C6 91°; C4-O5-C6-O7 3°; O5-C6-C8-N9 -145°; C6-C8-N9-H19 -51° | 0.00
- 2: C1-C2-C4-O5 171°; C2-C4-O5-C6 -73°; C4-O5-C6-O7 -4°; O5-C6-C8-N9 -155°; C6-C8-N9-H19 -159° | 0.10
- 3: C1-C2-C4-O5 -173°; C2-C4-O5-C6 71°; C4-O5-C6-O7 4°; O5-C6-C8-N9 -169°; C6-C8-N9-H19 -31° | 0.22
- 4: C1-C2-C4-O5 -170°; C2-C4-O5-C6 74°; C4-O5-C6-O7 4°; O5-C6-C8-N9 -160°; C6-C8-N9-H19 38° | 0.75

## CO[C@H]1[C@H](C(C)(C)C)[C@H]2CC[C@@]2([N+](=O)[O-])CC[C@H]1C(=O)B(O)O

- 1: C1-O2-C3-C4 158°; C3-C4-C5-C6 53°; C11-C12-N13-O14 -113°; C17-C18-C19-O20 2°; C18-C19-B21-O22 180°; hydrogen bond O22-H···O20 2.19 Å | 0.00
- 2: C1-O2-C3-C4 157°; C3-C4-C5-C6 62°; C11-C12-N13-O14 -114°; C17-C18-C19-O20 130°; C18-C19-B21-O22 -1°; hydrogen bond O23-H···O20 2.20 Å | 0.80
- 3: C1-O2-C3-C4 83°; C3-C4-C5-C6 -61°; C11-C12-N13-O14 -110°; C17-C18-C19-O20 -136°; C18-C19-B21-O22 176°; hydrogen bond O22-H···O20 2.14 Å | 3.14

## CO[C@H]1[C@H](C(C)(C)C)[C@@H]2CC[C@@]2([N+](=O)[O-])CC[C@@H]1C(=O)B(O)O

- 1: C1-O2-C3-C4 142°; C3-C4-C5-C6 -50°; C11-C12-N13-O14 104°; C17-C18-C19-O20 -14°; C18-C19-B21-O22 -22° | 0.00
- 2: C1-O2-C3-C4 110°; C3-C4-C5-C6 62°; C11-C12-N13-O14 -73°; C17-C18-C19-O20 117°; C18-C19-B21-O22 9°; hydrogen bond O23-H···O20 2.24 Å | 2.36
- 3: C1-O2-C3-C4 147°; C3-C4-C5-C6 -47°; C11-C12-N13-O14 105°; C17-C18-C19-O20 4°; C18-C19-B21-O22 142° | 5.20

## COc1cc(C)ccc1NC(=O)CSC

- 1: C1-O2-C3-C4 1°; C8-C9-N10-C11 8°; C9-N10-C11-O12 -2°; N10-C11-C13-S14 -25°; C11-C13-S14-C15 -67° | 0.00
- 2: C1-O2-C3-C4 1°; C8-C9-N10-C11 3°; C9-N10-C11-O12 0°; N10-C11-C13-S14 -26°; C11-C13-S14-C15 -67° | 0.04
- 3: C1-O2-C3-C4 -2°; C8-C9-N10-C11 -1°; C9-N10-C11-O12 0°; N10-C11-C13-S14 -35°; C11-C13-S14-C15 164° | 2.70

## CCO[C@H](NC)n1nc(OC(F)(F)F)cc1NN

- 1: C1-C2-O3-C4 -95°; C2-O3-C4-N5 -176°; O3-C4-N5-C6 164°; O3-C4-N7-N8 -104°; N8-C9-O10-C11 6°; hydrogen bond N17-H···N5 2.20 Å | 0.00
- 2: C1-C2-O3-C4 -92°; C2-O3-C4-N5 -175°; O3-C4-N5-C6 165°; O3-C4-N7-N8 -108°; N8-C9-O10-C11 -161°; hydrogen bond N17-H···N5 2.20 Å | 0.91
- 3: C1-C2-O3-C4 -174°; C2-O3-C4-N5 -68°; O3-C4-N5-C6 -61°; O3-C4-N7-N8 159°; N8-C9-O10-C11 -2°; hydrogen bond N17-H···O3 2.06 Å | 1.31
- 4: C1-C2-O3-C4 82°; C2-O3-C4-N5 -163°; O3-C4-N5-C6 -173°; O3-C4-N7-N8 -133°; N8-C9-O10-C11 -180°; hydrogen bond N17-H···O3 2.27 Å | 1.81
- 5: C1-C2-O3-C4 -177°; C2-O3-C4-N5 -171°; O3-C4-N5-C6 71°; O3-C4-N7-N8 -147°; N8-C9-O10-C11 0°; hydrogen bond N18-H···O3 2.18 Å | 2.66

## CC(C)COc1cccc(-c2ccccc2)c1

- 1: C1-C2-C4-O5 175°; C2-C4-O5-C6 180°; C4-O5-C6-C7 180°; C9-C10-C11-C12 -140° | 0.00
- 2: C1-C2-C4-O5 62°; C2-C4-O5-C6 179°; C4-O5-C6-C7 -178°; C9-C10-C11-C12 -140° | 0.01
- 3: C1-C2-C4-O5 174°; C2-C4-O5-C6 175°; C4-O5-C6-C7 1°; C9-C10-C11-C12 -39° | 0.12
- 4: C1-C2-C4-O5 -63°; C2-C4-O5-C6 -176°; C4-O5-C6-C7 175°; C9-C10-C11-C12 140° | 0.38
- 5: C1-C2-C4-O5 -63°; C2-C4-O5-C6 -179°; C4-O5-C6-C7 -1°; C9-C10-C11-C12 -141° | 0.40